Computed geometry (gas phase, Å, at the energy minimum)

**COCC(C)(C)c1ncon1, C7H12N2O2**

Rotational constants (GHz): 1.522, 0.888, 0.728

23
COCC(C)(C)c1ncon1 C7H12N2O2
H 2.45 1.26 -0.07
H 2.22 -0.46 -0.37
H -0.39 -3.70 -0.41
H -2.37 1.48 -3.06
C 0.11 1.69 1.34
C 1.97 0.36 0.29
H 0.47 1.44 2.34
C -0.22 -0.72 0.87
H 0.59 2.61 1.03
H -0.96 1.86 1.38
C -1.51 1.30 -2.45
H -1.74 -2.76 0.27
H -0.40 -3.28 1.32
H 0.16 -0.96 1.87
C 0.46 0.56 0.37
H -1.31 -0.55 0.94
O -0.31 1.41 -3.03
C -0.66 -2.93 0.31
O 0.05 -1.77 -0.03
N -1.47 1.00 -1.20
H 2.35 0.14 1.29
N 0.63 1.13 -2.02
C -0.11 0.89 -0.97

**COCC(C)(C)c1nnsn1, C6H11N3OS**

Rotational constants (GHz): 1.428, 0.713, 0.607

22
COCC(C)(C)c1nnsn1 C6H11N3OS
H 1.95 -0.37 -1.00
C -0.68 -1.92 0.64
C -0.79 -0.30 -1.22
N -2.03 0.26 -0.99
C 0.04 -0.76 -0.05
H 0.75 0.08 1.80
H -0.77 -2.77 -0.03
H 1.35 -2.02 -1.23
O 0.75 1.49 0.30
H -0.12 -2.24 1.52
H 2.00 -1.53 0.34
S -1.63 0.20 -3.36
H -0.85 0.67 1.30
H -1.68 -1.62 0.96
H 1.27 3.42 0.58
H -0.23 2.94 1.40
H 1.35 2.43 2.05
C 1.42 -1.19 -0.52
C 0.15 0.40 0.94
N -0.42 -0.41 -2.48
C 0.78 2.63 1.13
N -2.62 0.60 -2.09

**COC[C@](C)([C@H]1C[C@H](C#N)C[C@H]1Oc1nnco1)[C@@H](N)C(F)(F)F, C14H19F3N4O3**

Rotational constants (GHz): 0.285, 0.186, 0.126

43
COC[C@](C)([C@H]1C[C@H](C#N)C[C@H]1Oc1nnco1)[C@@H](N)C(F)(F)F C14H19F3N4O3
F -3.59 -0.54 1.50
H -0.73 -2.59 -0.78
H -0.43 -0.29 2.27
C 0.64 -0.37 -0.05
H 0.45 -4.47 2.06
H -1.81 0.89 -0.99
H -2.80 -0.56 -0.75
H -2.19 1.63 0.96
H 1.55 -2.03 -1.12
C -1.79 -0.19 -0.92
N -1.36 1.38 1.47
H -0.09 -4.65 0.38
H 0.54 -1.02 -2.15
O -0.25 3.80 -1.86
H -0.41 5.88 -2.06
C -0.86 -0.68 0.20
O -0.09 -2.74 1.17
C -2.49 -0.64 2.26
H 2.26 0.42 -2.62
N 0.89 5.16 -0.54
C 3.69 -0.88 -1.88
H -1.46 -0.56 -1.88
N 1.20 3.84 -0.18
H -1.43 1.80 2.39
C -0.98 -2.21 0.22
H 3.18 0.52 0.27
H 1.04 1.59 0.87
F -2.73 0.05 3.39
C 0.50 3.11 -0.98
F -2.37 -1.92 2.63
C 1.14 1.07 -0.07
H 3.02 1.86 -0.85
C -0.27 -4.13 1.32
C 0.06 5.08 -1.51
C 2.58 0.92 -0.54
O 0.40 1.80 -1.08
C -1.24 -0.06 1.58
H 1.17 -0.81 0.80
H -2.01 -2.51 0.43
H -1.28 -4.37 1.66
C 2.46 -0.11 -1.68
N 4.66 -1.50 -2.01
C 1.25 -1.00 -1.32

**COC[C@](C)([C@H]1C[C@@H](C#N)C[C@@H]1Oc1nnco1)[C@@H](N)C(F)(F)F, C14H19F3N4O3**

Rotational constants (GHz): 0.273, 0.158, 0.143

43
COC[C@](C)([C@H]1C[C@@H](C#N)C[C@@H]1Oc1nnco1)[C@@H](N)C(F)(F)F C14H19F3N4O3
H 1.18 3.92 -0.50
C -1.04 -1.07 0.08
H -1.59 2.19 -0.62
H 1.06 -0.08 2.30
H -1.85 -5.30 3.38
H 1.43 -1.29 1.08
H 2.36 2.11 0.77
H 3.08 0.49 -3.17
O -1.71 -3.30 2.75
C -2.26 -1.10 -0.84
H 2.60 -0.02 1.43
O 2.89 0.57 -1.11
C -1.64 -4.65 2.54
C -1.40 -2.84 1.53
F -0.68 3.06 1.43
H 1.81 2.72 -1.39
H -0.25 -1.72 -0.30
C -1.45 1.14 -0.85
N 1.07 2.93 -0.72
F 0.73 2.16 2.78
C 0.62 2.83 1.63
C -0.62 0.41 0.21
C 0.91 0.64 0.24
F 1.19 4.03 1.82
H 4.58 0.41 -2.22
N -4.31 0.88 -2.88
H 1.42 -0.86 -1.23
H -3.00 -1.83 -0.51
C 1.53 -0.24 1.33
N -1.17 -3.76 0.65
H -1.01 0.71 1.19
C -3.64 0.65 -1.97
C 3.54 0.09 -2.27
N -1.33 -4.97 1.34
H -1.95 -1.38 -1.85
C 1.30 2.12 0.47
H -1.00 1.08 -1.84
H 1.02 0.70 -1.94
C 1.52 0.22 -1.10
O -1.37 -1.53 1.41
H 3.49 -1.00 -2.31
C -2.76 0.34 -0.84
H -3.31 0.55 0.08

**COC[C@](C)(CCN)[C@@H]1CCc2cnccc21, C14H22N2O**

Rotational constants (GHz): 0.848, 0.304, 0.268

39
COC[C@](C)(CCN)[C@@H]1CCc2cnccc21 C14H22N2O
H 1.15 -1.64 1.46
C 0.42 -0.97 1.92
H -2.92 -0.64 -2.65
H -0.96 1.30 2.34
H -0.32 -1.59 2.42
H -3.30 1.30 3.36
C 3.08 -0.14 -2.40
H 4.97 -1.35 -0.06
N -3.65 0.72 2.60
C -0.79 -1.01 -0.22
C 0.83 1.18 -2.15
N 4.11 -0.77 -1.83
H -2.25 -0.78 2.82
H 0.04 -1.41 -0.82
H 0.80 2.81 -0.74
C 3.11 -0.34 0.32
H 3.10 -0.06 -3.48
H 1.08 1.55 1.17
H -3.00 -0.68 1.23
C -2.57 -0.09 2.04
H 0.08 0.52 -2.57
C 2.03 0.41 -1.67
H 1.09 1.92 -2.91
H -1.40 -1.57 -2.69
C 0.32 1.84 -0.85
H 0.92 -0.37 2.67
H -4.00 1.36 1.90
C -1.39 0.72 1.52
C -0.25 -0.08 0.86
O -1.71 -0.34 -1.05
H 3.19 -0.44 1.39
H -0.75 1.98 -0.87
C 4.11 -0.85 -0.50
H -1.29 -1.87 0.26
H -1.78 1.44 0.80
C -2.21 -1.21 -2.05
C 0.80 0.93 0.32
C 2.03 0.29 -0.29
H -2.72 -2.07 -1.61

**COC[C@](C)(COCCC(=O)[C@H]1CC[C@H]2CCC[C@H]21)C1COC1, C19H32O4**

Rotational constants (GHz): 0.449, 0.140, 0.121

55
COC[C@](C)(COCCC(=O)[C@H]1CC[C@H]2CCC[C@H]21)C1COC1 C19H32O4
C 1.80 1.17 -0.19
C -1.95 -2.23 1.22
H 0.03 -1.65 0.56
C -2.76 -0.00 -0.95
H 3.76 -0.53 -0.05
C 1.70 4.83 -1.54
H -3.44 -2.54 -0.31
O -0.95 1.47 -0.68
H 0.32 4.11 0.86
O -1.06 -1.35 -1.95
H 4.41 0.15 1.46
H -0.00 2.48 1.45
H 2.80 -0.60 1.44
C 2.21 3.49 -1.00
H 0.38 -4.04 1.53
H -3.03 -4.95 0.60
O 1.83 4.37 -2.91
H 0.24 2.02 -2.26
H -3.72 -0.15 -1.46
C -0.61 -1.51 1.44
C -0.05 2.39 -1.27
C 0.75 3.12 0.98
C 3.51 0.01 0.87
H -0.49 -1.93 3.55
H -2.99 0.14 0.10
H -2.73 2.08 -1.53
C -1.99 -4.63 0.61
H 1.08 -2.03 2.75
C -1.96 -1.28 -1.14
H 2.37 5.67 -1.35
C -2.34 -2.44 -0.26
H 2.25 2.31 -2.93
C 2.59 3.23 -2.47
H -0.17 -4.36 3.17
H -1.72 1.00 -2.53
H -0.63 -3.63 -0.77
C 1.17 2.55 -0.37
H 3.05 3.56 -0.32
H 2.03 0.73 -1.17
C -0.29 -3.69 2.32
O 2.97 1.28 0.58
C -2.06 1.21 -1.51
H -0.73 -0.43 1.58
H 1.08 0.51 0.30
C -1.74 -3.67 1.79
H 1.61 3.19 1.65
H 0.68 5.13 -1.31
H 3.66 3.37 -2.67
H -0.55 3.36 -1.41
C -1.70 -3.77 -0.63
H -1.37 -5.52 0.67
H -2.43 -3.87 2.61
H -2.10 -4.19 -1.55
H -2.74 -1.71 1.77
C 0.01 -2.23 2.63